Conformers (calculated, gas phase, atoms numbered as in the SMILES, hydrogens last, ±0.4 kJ/mol)

CN(C)[C@H]1CCC[C@H](NC(=O)c2nnns2)[C@H]1/C=C/S(N)(=O)=O:

conformer: shape, ΔE (kJ/mol)
- 1: C1-N2-C4-C5 59°; C7-C8-N9-C10 140°; C8-N9-C10-O11 1°; N9-C10-C12-N13 3°; C8-C17-C18-C19 -158°; N2 on C4 axial; N9 on C8 equatorial; C18 on C17 equatorial, 0.0
- 2: C1-N2-C4-C5 -39°; C7-C8-N9-C10 83°; C8-N9-C10-O11 1°; N9-C10-C12-N13 2°; C8-C17-C18-C19 -118°; N2 on C4 equatorial; N9 on C8 axial; C18 on C17 axial, 5.2
- 3: C1-N2-C4-C5 -29°; C7-C8-N9-C10 80°; C8-N9-C10-O11 1°; N9-C10-C12-N13 2°; C8-C17-C18-C19 1°; N2 on C4 equatorial; N9 on C8 axial; C18 on C17 axial, 5.5
- 4: C1-N2-C4-C5 -82°; C7-C8-N9-C10 146°; C8-N9-C10-O11 -3°; N9-C10-C12-N13 -7°; C8-C17-C18-C19 -104°; N2 on C4 axial; N9 on C8 equatorial; C18 on C17 equatorial, 5.8
- 5: C1-N2-C4-C5 69°; C7-C8-N9-C10 116°; C8-N9-C10-O11 0°; N9-C10-C12-N13 4°; C8-C17-C18-C19 11°; N2 on C4 axial; N9 on C8 equatorial; C18 on C17 equatorial, 11.4

CN(C)[C@H]1CCC[C@H](NC(=O)c2nnns2)[C@H]1/C=C\S(N)(=O)=O:

- 1: C1-N2-C4-C5 80°; C7-C8-N9-C10 85°; C8-N9-C10-O11 -3°; N9-C10-C12-N13 -4°; C8-C17-C18-C19 -116°; N2 on C4 axial; N9 on C8 equatorial; C18 on C17 equatorial, 0.0
- 2: C1-N2-C4-C5 -61°; C7-C8-N9-C10 137°; C8-N9-C10-O11 -9°; N9-C10-C12-N13 -17°; C8-C17-C18-C19 -91°; hydrogen bond N9-H···O22 2.08 Å; hydrogen bond N21-H···N13 2.21 Å, 3.0
- 3: C1-N2-C4-C5 -62°; C7-C8-N9-C10 -61°; C8-N9-C10-O11 -2°; N9-C10-C12-N13 -4°; C8-C17-C18-C19 -107°; hydrogen bond N21-H···O11 2.12 Å, 25.8
- 4: C1-N2-C4-C5 148°; C7-C8-N9-C10 -60°; C8-N9-C10-O11 1°; N9-C10-C12-N13 -3°; C8-C17-C18-C19 -110°; hydrogen bond N21-H···O11 2.05 Å, 32.8

CN(C)[C@H]1CCC[C@H](NC(=O)c2nnns2)[C@@H]1/C=C/S(N)(=O)=O:

- 1: C1-N2-C4-C5 60°; C7-C8-N9-C10 167°; C8-N9-C10-O11 -2°; N9-C10-C12-N13 1°; C8-C17-C18-C19 117°; N2 on C4 axial; N9 on C8 equatorial; C18 on C17 axial, 0.0
- 2: C1-N2-C4-C5 -53°; C7-C8-N9-C10 117°; C8-N9-C10-O11 -6°; N9-C10-C12-N13 0°; C8-C17-C18-C19 23°; N2 on C4 equatorial; N9 on C8 axial; C18 on C17 equatorial, 1.8
- 3: C1-N2-C4-C5 -178°; C7-C8-N9-C10 164°; C8-N9-C10-O11 2°; N9-C10-C12-N13 3°; C8-C17-C18-C19 -146°; N2 on C4 axial; N9 on C8 equatorial; C18 on C17 axial, 4.4
- 4: C1-N2-C4-C5 -73°; C7-C8-N9-C10 158°; C8-N9-C10-O11 1°; N9-C10-C12-N13 2°; C8-C17-C18-C19 -124°; N2 on C4 axial; N9 on C8 equatorial; C18 on C17 axial, 25.3

COCN1C=CC=CC1:

- 1: C1-O2-C3-N4 -67°; O2-C3-N4-C5 95°, 0.0
- 2: C1-O2-C3-N4 -177°; O2-C3-N4-C5 -80°, 5.2
- 3: C1-O2-C3-N4 -67°; O2-C3-N4-C5 -59°, 7.1
- 4: C1-O2-C3-N4 -171°; O2-C3-N4-C5 -140°, 13.5

C[S@](=O)COCOCCF:

- 1: C1-S2-C4-O5 46°; S2-C4-O5-C6 138°; C4-O5-C6-O7 -66°; O5-C6-O7-C8 -87°; C6-O7-C8-C9 62°, 0.0
- 2: C1-S2-C4-O5 177°; S2-C4-O5-C6 -92°; C4-O5-C6-O7 -72°; O5-C6-O7-C8 -70°; C6-O7-C8-C9 -85°, 3.5
- 3: C1-S2-C4-O5 -175°; S2-C4-O5-C6 82°; C4-O5-C6-O7 68°; O5-C6-O7-C8 68°; C6-O7-C8-C9 173°, 3.7
- 4: C1-S2-C4-O5 60°; S2-C4-O5-C6 92°; C4-O5-C6-O7 -158°; O5-C6-O7-C8 73°; C6-O7-C8-C9 174°, 4.3
- 5: C1-S2-C4-O5 -66°; S2-C4-O5-C6 -92°; C4-O5-C6-O7 -69°; O5-C6-O7-C8 -59°; C6-O7-C8-C9 -60°, 5.4

O/N=C/[C@H]1Cc2cc(OC(F)(F)F)ccc2CS1:

- 1: H19-O1-N2-C3 -180°; N2-C3-C4-C5 120°; C7-C8-O9-C10 90°; C8-O9-C10-F11 60°, 0.0
- 2: H19-O1-N2-C3 -179°; N2-C3-C4-C5 119°; C7-C8-O9-C10 -1°; C8-O9-C10-F11 -180°, 1.5
- 3: H19-O1-N2-C3 -179°; N2-C3-C4-C5 119°; C7-C8-O9-C10 177°; C8-O9-C10-F11 -179°, 1.6
- 4: H19-O1-N2-C3 -179°; N2-C3-C4-C5 122°; C7-C8-O9-C10 159°; C8-O9-C10-F11 -171°, 2.4
- 5: H19-O1-N2-C3 180°; N2-C3-C4-C5 -5°; C7-C8-O9-C10 -96°; C8-O9-C10-F11 -62°, 2.7